Bond dissociation enthalpy by substituent (calculated, gas phase, 298.15 K, from a machine-learned potential, ±0.5 kcal/mol)

substituent	molecule	product	bond dissociation enthalpy (kcal/mol)
fluoro	CC(=O)c1cccc(F)c1	CC(=O)c1c[c]cc(F)c1 + [H]	113.2
H	CC(=O)c1ccccc1 (acetophenone)	CC(=O)c1c[c]ccc1 + [H]	112.7
chloro	CC(=O)c1cccc(Cl)c1	CC(=O)c1c[c]cc(Cl)c1 + [H]	112.9
carboxymethyl	CC(=O)c1cccc(CC(=O)O)c1	CC(=O)c1c[c]cc(CC(=O)O)c1 + [H]	112.8
cyclopropyl	CC(=O)c1cccc(C2CC2)c1	CC(=O)c1c[c]cc(C2CC2)c1 + [H]	112.7
2-hydroxyethyl	CC(=O)c1cccc(CCO)c1	CC(=O)c1c[c]cc(CCO)c1 + [H]	112.8
ethyl	CCc1cccc(C(C)=O)c1	CCc1c[c]cc(C(C)=O)c1 + [H]	112.7
acetoxy	CC(=O)Oc1cccc(C(C)=O)c1	CC(=O)Oc1c[c]cc(C(C)=O)c1 + [H]	113.0
carboxy	CC(=O)c1cccc(C(=O)O)c1	CC(=O)c1c[c]cc(C(=O)O)c1 + [H]	113.1
formyl	CC(=O)c1cccc(C=O)c1	CC(=O)c1c[c]cc(C=O)c1 + [H]	113.1
mercapto	CC(=O)c1cccc(S)c1	CC(=O)c1c[c]cc(S)c1 + [H]	112.9
allyl	C=CCc1cccc(C(C)=O)c1	C=CCc1c[c]cc(C(C)=O)c1 + [H]	112.6

substituent	molecule	product	bond dissociation enthalpy (kcal/mol)
methoxycarbonyl	C=CCNC(=O)C(N)C(=O)OC	C=CCNC(=O)[C](N)C(=O)OC + [H]	71.4
amino	C=CCNC(=O)C(N)N	C=CCNC(=O)[C](N)N + [H]	81.9
hydroxy	C=CCNC(=O)C(N)O	C=CCNC(=O)[C](N)O + [H]	84.8
nitro	C=CCNC(=O)C(N)[N+](=O)[O-]	C=CCNC(=O)[C](N)[N+](=O)[O-] + [H]	75.7
bromo	C=CCNC(=O)C(N)Br	C=CCNC(=O)[C](N)Br + [H]	86.7
methylsulfonyl	C=CCNC(=O)C(N)S(C)(=O)=O	C=CCNC(=O)[C](N)S(C)(=O)=O + [H]	81.6
isopropyl	C=CCNC(=O)C(N)C(C)C	C=CCNC(=O)[C](N)C(C)C + [H]	85.6
cyano	C=CCNC(=O)C(N)C#N	C=CCNC(=O)[C](N)C#N + [H]	80.9
mercapto	C=CCNC(=O)C(N)S	C=CCNC(=O)[C](N)S + [H]	79.9
phenyl	C=CCNC(=O)C(N)c1ccccc1	C=CCNC(=O)[C](N)c1ccccc1 + [H]	77.7
chloro	C=CCNC(=O)C(N)Cl	C=CCNC(=O)[C](N)Cl + [H]	84.6
benzyl	C=CCNC(=O)C(N)Cc1ccccc1	C=CCNC(=O)[C](N)Cc1ccccc1 + [H]	86.8

substituent	molecule	product	bond dissociation enthalpy (kcal/mol)
cyclopropyl	CC(=O)c1ccc2nc(C3CC3)[nH]c2c1	CC(=O)c1ccc2c(c1)[N]C(C1CC1)=N2 + [H]	97.8
tert-butyl	CC(=O)c1ccc2nc(C(C)(C)C)[nH]c2c1	CC(=O)c1ccc2c(c1)[N]C(C(C)(C)C)=N2 + [H]	99.1
acetoxy	CC(=O)Oc1nc2ccc(C(C)=O)cc2[nH]1	CC(=O)OC1=Nc2ccc(C(C)=O)cc2[N]1 + [H]	100.8
methoxycarbonyl	COC(=O)c1nc2ccc(C(C)=O)cc2[nH]1	COC(=O)C1=Nc2ccc(C(C)=O)cc2[N]1 + [H]	105.7
methoxy	COc1nc2ccc(C(C)=O)cc2[nH]1	COC1=Nc2ccc(C(C)=O)cc2[N]1 + [H]	95.2
methyl	CC(=O)c1ccc2nc(C)[nH]c2c1	CC(=O)c1ccc2c(c1)[N]C(C)=N2 + [H]	99.6
H	CC(=O)c1ccc2nc[nH]c2c1	CC(=O)c1ccc2c(c1)[N]C=N2 + [H]	101.2
carboxy	CC(=O)c1ccc2nc(C(=O)O)[nH]c2c1	CC(=O)c1ccc2c(c1)[N]C(C(=O)O)=N2 + [H]	106.3
isopropyl	CC(=O)c1ccc2nc(C(C)C)[nH]c2c1	CC(=O)c1ccc2c(c1)[N]C(C(C)C)=N2 + [H]	99.3
hydroxy	CC(=O)c1ccc2nc(O)[nH]c2c1	CC(=O)c1ccc2c(c1)[N]C(O)=N2 + [H]	95.5
amino	CC(=O)c1ccc2nc(N)[nH]c2c1	CC(=O)c1ccc2c(c1)[N]C(N)=N2 + [H]	88.2
ethynyl	C#Cc1nc2ccc(C(C)=O)cc2[nH]1	C#CC1=Nc2ccc(C(C)=O)cc2[N]1 + [H]	100.3